# Bond strengths of O=C1CC(c2ccc(F)cc2)CO1 (computed, isolated molecules, 298.15 K, machine-learned potential, ±0.02 eV)

{"bond": "C-C", "radicals_formed": "O=C1C[CH]CO1 + Fc1cc[c]cc1", "bond_dissociation_enthalpy_ev": 4.401}
{"bond": "C-F", "radicals_formed": "O=C1CC(c2cc[c]cc2)CO1 + fluorine atom, [F]", "bond_dissociation_enthalpy_ev": 5.488}
{"bond": "C-H", "radicals_formed": "O=C1[CH]C(c2ccc(F)cc2)CO1 + hydrogen atom, [H]", "bond_dissociation_enthalpy_ev": 4.143}
{"bond": "C-H", "radicals_formed": "O=C1C[C](c2ccc(F)cc2)CO1 + hydrogen atom, [H]", "bond_dissociation_enthalpy_ev": 3.718}
{"bond": "C-H", "radicals_formed": "O=C1CC(c2[c]cc(F)cc2)CO1 + hydrogen atom, [H]", "bond_dissociation_enthalpy_ev": 4.869}
{"bond": "C-H", "radicals_formed": "O=C1CC(c2c[c]c(F)cc2)CO1 + hydrogen atom, [H]", "bond_dissociation_enthalpy_ev": 5.002}
{"bond": "C-H", "radicals_formed": "O=C1CC(c2ccc(F)cc2)[CH]O1 + hydrogen atom, [H]", "bond_dissociation_enthalpy_ev": 4.200}